Acidities (computed, isolated molecules, 298.15 K, from a machine-learned potential, ±0.5 kcal/mol)

Cc1nnnc(Br)c1O:

| ion formed | atom | deprotonation enthalpy (kcal/mol) |
| --- | --- | --- |
| Cc1nnnc(Br)c1[O-] | O | 319.9 |

CS(=O)(=O)C1CCCCC1N:

| ion formed | atom | deprotonation enthalpy (kcal/mol) |
| --- | --- | --- |
| [CH2-]S(=O)(=O)C1CCCCC1N | C | 363.9 |
| CS(=O)(=O)[C-]1CCCCC1N | C | 368.7 |
| CS(=O)(=O)C1CCCCC1[NH-] | N | 376.8 |

CC(=O)ONC(=O)N[N+](=O)[O-]:

| ion formed | atom | deprotonation enthalpy (kcal/mol) |
| --- | --- | --- |
| CC(=O)ONC(=O)[N-][N+](=O)[O-] | N | 320.1 |
| CC(=O)O[N-]C(=O)N[N+](=O)[O-] | N | 328.2 |
| [CH2-]C(=O)ONC(=O)N[N+](=O)[O-] | C | 346.9 |

CS(=O)(=O)C(CCl)=NO:

| ion formed | atom | deprotonation enthalpy (kcal/mol) |
| --- | --- | --- |
| CS(=O)(=O)C(CCl)=N[O-] | O | 328.6 |
| [CH2-]S(=O)(=O)C(CCl)=NO | C | 346.5 |

NC(O)C=CC(=O)C=O:

| ion formed | atom | deprotonation enthalpy (kcal/mol) |
| --- | --- | --- |
| NC([O-])C=CC(=O)C=O | O | 353.9 |